Effects of one substituent, computed (gas phase, 298.15 K, ±0.6 kcal/mol)

Bond dissociation enthalpy

substituent	molecule	product	bond dissociation enthalpy (kcal/mol)
trifluoromethyl	FC(F)(F)CNc1cccc(Cl)c1	FC(F)(F)CNc1cc[c]c(Cl)c1 + [H]	115.6
methyl	CCNc1cccc(Cl)c1	CCNc1cc[c]c(Cl)c1 + [H]	115.5
carboxy	O=C(O)CNc1cccc(Cl)c1	O=C(O)CNc1cc[c]c(Cl)c1 + [H]	115.6
hydroxy	OCNc1cccc(Cl)c1	OCNc1cc[c]c(Cl)c1 + [H]	115.6
dimethylamino	CN(C)CNc1cccc(Cl)c1	CN(C)CNc1cc[c]c(Cl)c1 + [H]	115.4
carbamoyl	NC(=O)CNc1cccc(Cl)c1	NC(=O)CNc1cc[c]c(Cl)c1 + [H]	115.5
acetoxy	CC(=O)OCNc1cccc(Cl)c1	CC(=O)OCNc1cc[c]c(Cl)c1 + [H]	115.5
tert-butyl	CC(C)(C)CNc1cccc(Cl)c1	CC(C)(C)CNc1cc[c]c(Cl)c1 + [H]	115.5
methylthio	CSCNc1cccc(Cl)c1	CSCNc1cc[c]c(Cl)c1 + [H]	115.5
vinyl	C=CCNc1cccc(Cl)c1	C=CCNc1cc[c]c(Cl)c1 + [H]	115.5
fluoro	FCNc1cccc(Cl)c1	FCNc1cc[c]c(Cl)c1 + [H]	115.4
aminomethyl	NCCNc1cccc(Cl)c1	NCCNc1cc[c]c(Cl)c1 + [H]	115.3
ethynyl	C#CCNc1cccc(Cl)c1	C#CCNc1cc[c]c(Cl)c1 + [H]	115.5
amino	NCNc1cccc(Cl)c1	NCNc1cc[c]c(Cl)c1 + [H]	115.6
benzyl	Clc1cccc(NCCc2ccccc2)c1	Clc1[c]ccc(NCCc2ccccc2)c1 + [H]	115.4
acetamido	CC(=O)NCNc1cccc(Cl)c1	CC(=O)NCNc1cc[c]c(Cl)c1 + [H]	115.5
hydroxymethyl	OCCNc1cccc(Cl)c1	OCCNc1cc[c]c(Cl)c1 + [H]	115.5
methoxy	COCNc1cccc(Cl)c1	COCNc1cc[c]c(Cl)c1 + [H]	115.4
H	CNc1cccc(Cl)c1	CNc1cc[c]c(Cl)c1 + [H]	115.5
cyclopropyl	Clc1cccc(NCC2CC2)c1	Clc1[c]ccc(NCC2CC2)c1 + [H]	115.5

substituent	molecule	product	bond dissociation enthalpy (kcal/mol)
aminomethyl	NCc1cc2cccc(C(F)(F)F)c2[nH]1	NCC1=Cc2cccc(C(F)(F)F)c2[N]1 + [H]	97.1
isopropyl	CC(C)c1cc2cccc(C(F)(F)F)c2[nH]1	CC(C)C1=Cc2cccc(C(F)(F)F)c2[N]1 + [H]	95.3
nitro	O=[N+]([O-])c1cc2cccc(C(F)(F)F)c2[nH]1	O=[N+]([O-])C1=Cc2cccc(C(F)(F)F)c2[N]1 + [H]	98.7
ethyl	CCc1cc2cccc(C(F)(F)F)c2[nH]1	CCC1=Cc2cccc(C(F)(F)F)c2[N]1 + [H]	94.8
tert-butyl	CC(C)(C)c1cc2cccc(C(F)(F)F)c2[nH]1	CC(C)(C)C1=Cc2cccc(C(F)(F)F)c2[N]1 + [H]	95.3
cyano	N#Cc1cc2cccc(C(F)(F)F)c2[nH]1	N#CC1=Cc2cccc(C(F)(F)F)c2[N]1 + [H]	98.3
amino	Nc1cc2cccc(C(F)(F)F)c2[nH]1	NC1=Cc2cccc(C(F)(F)F)c2[N]1 + [H]	86.7
carbamoyl	NC(=O)c1cc2cccc(C(F)(F)F)c2[nH]1	NC(=O)C1=Cc2cccc(C(F)(F)F)c2[N]1 + [H]	95.9
methylthio	CSc1cc2cccc(C(F)(F)F)c2[nH]1	CSC1=Cc2cccc(C(F)(F)F)c2[N]1 + [H]	93.3
chloro	FC(F)(F)c1cccc2cc(Cl)[nH]c12	FC(F)(F)c1cccc2c1[N]C(Cl)=C2 + [H]	94.1
methylsulfonyl	CS(=O)(=O)c1cc2cccc(C(F)(F)F)c2[nH]1	CS(=O)(=O)C1=Cc2cccc(C(F)(F)F)c2[N]1 + [H]	96.9
methoxy	COc1cc2cccc(C(F)(F)F)c2[nH]1	COC1=Cc2cccc(C(F)(F)F)c2[N]1 + [H]	87.5
hydroxymethyl	OCc1cc2cccc(C(F)(F)F)c2[nH]1	OCC1=Cc2cccc(C(F)(F)F)c2[N]1 + [H]	95.3
ethynyl	C#Cc1cc2cccc(C(F)(F)F)c2[nH]1	C#CC1=Cc2cccc(C(F)(F)F)c2[N]1 + [H]	97.7
cyclopropyl	FC(F)(F)c1cccc2cc(C3CC3)[nH]c12	FC(F)(F)c1cccc2c1[N]C(C1CC1)=C2 + [H]	93.7
acetoxy	CC(=O)Oc1cc2cccc(C(F)(F)F)c2[nH]1	CC(=O)OC1=Cc2cccc(C(F)(F)F)c2[N]1 + [H]	91.8
H	FC(F)(F)c1cccc2cc[nH]c12	FC(F)(F)c1cccc2c1[N]C=C2 + [H]	95.7
carboxy	O=C(O)c1cc2cccc(C(F)(F)F)c2[nH]1	O=C(O)C1=Cc2cccc(C(F)(F)F)c2[N]1 + [H]	100.8
trifluoromethyl	FC(F)(F)c1cc2cccc(C(F)(F)F)c2[nH]1	FC(F)(F)C1=Cc2cccc(C(F)(F)F)c2[N]1 + [H]	97.1
methoxycarbonyl	COC(=O)c1cc2cccc(C(F)(F)F)c2[nH]1	COC(=O)C1=Cc2cccc(C(F)(F)F)c2[N]1 + [H]	100.0

Hydrogenation of the C=C bond with [H][H]

substituent	molecule	product	reaction enthalpy (kcal/mol)
4-pyridyl	CP(C)C1CCC=C1c1ccncc1	CP(C)C1CCCC1c1ccncc1	-24.0
H	CP(C)C1C=CCC1	CP(C)C1CCCC1	-26.3
methylthio	CSC1=CCCC1P(C)C	CSC1CCCC1P(C)C	-26.0
trimethylsilyl	CP(C)C1CCC=C1[Si](C)(C)C	CP(C)C1CCCC1[Si](C)(C)C	-23.4
4-fluorophenyl	CP(C)C1CCC=C1c1ccc(F)cc1	CP(C)C1CCCC1c1ccc(F)cc1	-23.9
chloro	CP(C)C1CCC=C1Cl	CP(C)C1CCCC1Cl	-28.2
trifluoromethyl	CP(C)C1CCC=C1C(F)(F)F	CP(C)C1CCCC1C(F)(F)F	-30.7
4-aminophenyl	CP(C)C1CCC=C1c1ccc(N)cc1	CP(C)C1CCCC1c1ccc(N)cc1	-23.3